Binding of pairs of molecules, calculated (gas phase, best geometry found, against the relaxed molecules far apart, from a machine-learned potential, ±0.1 kcal/mol):

pair: binding energy (kcal/mol) | closest contact
C/N=C/[C@@H]1CO1 with Fc1ccccc1 (fluorobenzene): 4.0 | H···H 2.79 Å
F[C@@H](Cl)Br with c1ccoc1 (furan): 4.2 | H···C 2.64 Å
O=C[C@@H]1C=N1 with CN (methylamine): 5.7 | O···H 2.71 Å
CC(=O)[O-] (acetate) with C=CC=O (acrolein): 16.4 | O···H 2.12 Å